Computed positions (Å), relaxed molecules. Atoms in no particular order

{"atoms": ["O", "H", "C", "H", "H", "O", "C", "H", "C", "H", "S", "C", "C", "H", "H", "H", "C", "H", "C", "C", "O", "H", "C", "O"],
 "positions": [[-0.124, -2.056, -4.106], [2.122, 4.324, 2.15], [-1.768, -1.289, -0.885], [0.764, -0.832, 2.182], [3.646, 2.54, 0.753], [-0.47, -0.163, 0.672], [0.776, 2.528, 2.361], [-0.069, 2.866, 2.935], [-0.639, -1.652, -1.842], [-0.617, 0.133, 2.716], [-1.602, -2.318, 1.687], [-1.26, -1.226, 0.526], [0.96, 1.274, 1.877], [-0.215, -2.627, -1.597], [-0.507, -2.055, -4.993], [-2.174, -0.315, -1.158], [0.155, 0.041, 1.954], [0.177, -0.932, -1.78], [-1.115, -1.695, -3.266], [1.916, 3.288, 1.951], [2.137, 1.198, 1.196], [-2.566, -2.023, -0.944], [2.7, 2.433, 1.25], [-2.228, -1.442, -3.645]]}

SMILES: O=C(O)CCC(=S)OCc1ccco1


{"atoms": ["H", "C", "H", "H", "C", "H", "H", "H", "C", "H", "C", "N", "C", "H", "H", "C", "H", "C", "H", "H", "H", "H", "C", "H"],
 "positions": [[1.342, -0.222, -1.791], [1.989, 2.683, -0.352], [-2.893, -0.22, 0.542], [-0.657, -2.467, -1.479], [-0.325, -0.609, 1.415], [0.755, -0.477, 1.362], [2.698, 1.986, 1.409], [-0.757, 0.312, 1.81], [-0.658, 0.224, -0.933], [-0.536, -1.413, 2.122], [1.421, 1.585, -0.792], [2.547, 2.862, 0.932], [0.792, 0.513, -1.21], [-1.157, -0.013, -1.878], [-0.523, -3.065, 0.176], [-0.282, -2.229, -0.482], [1.995, 3.571, -0.972], [-0.908, -0.94, 0.045], [-2.649, -1.939, 0.865], [-1.128, 1.124, -0.532], [3.406, 3.388, 0.905], [-2.862, -1.374, -0.795], [-2.417, -1.129, 0.172], [0.804, -2.151, -0.536]]}

SMILES: CC(C)(C)CC=C=CN


{"atoms": ["F", "C", "H", "S", "H", "H", "C", "H", "H", "H", "O", "C", "H", "O", "H", "C", "H", "C", "H", "H", "C"],
 "positions": [[1.541, -0.746, 1.543], [-0.465, -0.088, -1.489], [1.06, 1.622, 0.569], [1.098, 2.123, -1.8], [1.177, -2.662, 1.05], [-1.124, -2.337, 2.285], [-0.517, 1.325, -1.992], [1.979, 3.08, 0.152], [-1.274, 1.905, -1.468], [-2.284, -1.202, 1.585], [-0.661, -0.132, -0.156], [1.011, -1.663, 0.646], [1.54, -1.552, -0.299], [-0.243, -1.058, -2.169], [-0.843, -0.597, 2.415], [1.068, 2.518, -0.042], [-0.725, 1.306, -3.057], [-1.228, -1.383, 1.771], [0.209, 3.143, 0.19], [-0.853, -2.187, -0.201], [-0.468, -1.417, 0.468]]}

SMILES: CSCC(=O)O[C@H](C)CF